Computed reaction energies (gas phase, 298.15 K, from a machine-learned potential, ±0.7 kcal/mol)

reaction                                                                                                        heat of reaction (kcal/mol)
propane (CCC) + CCCCCN(C)C → CCCCCCCN(C)C + methane (C)                                                         -2.1
butane (CCCC) + CCCCN(C)C → CCCCCCCN(C)C + methane (C)                                                          -2.1
CCCCCCCN(C)CCl + hydrogen chloride (Cl) → CCCCCCCN(C)C + chlorine (ClCl)                                        34.3
CCCCCCC(Cl)N(C)C + hydrogen chloride (Cl) → CCCCCCCN(C)C + chlorine (ClCl)                                      36.8
O=C(Cc1ccc([N+](=O)[O-])cc1)OCCl + hydrogen chloride (Cl) → COC(=O)Cc1ccc([N+](=O)[O-])cc1 + chlorine (ClCl)    27.9
COC(=O)Cc1ccc([N+](=O)[O-])c(Cl)c1 + hydrogen chloride (Cl) → COC(=O)Cc1ccc([N+](=O)[O-])cc1 + chlorine (ClCl)  22.1
methanol (CO) + O=C(O)Cc1ccc([N+](=O)[O-])cc1 → COC(=O)Cc1ccc([N+](=O)[O-])cc1 + water (O)                      -5.4
COC(=O)Cc1ccc(N)cc1 + 2 water (O) → COC(=O)Cc1ccc([N+](=O)[O-])cc1 + 3 hydrogen ([H][H])                        109.2